## Conformers, computed (isolated molecules, atoms numbered as in the SMILES, hydrogens last, machine-learned potential, ±0.4 kJ/mol)

### N#C/C=C\OCB(O)O

conformer: shape | ΔE (kJ/mol)
1: C3-C4-O5-C6 179°; C4-O5-C6-B7 179°; O5-C6-B7-O8 0°; C6-B7-O8-H14 0°; C6-B7-O9-H15 180° | 0.0
2: C3-C4-O5-C6 -180°; C4-O5-C6-B7 -179°; O5-C6-B7-O8 -180°; C6-B7-O8-H14 0°; C6-B7-O9-H15 0° | 14.1
3: C3-C4-O5-C6 -5°; C4-O5-C6-B7 -76°; O5-C6-B7-O8 -38°; C6-B7-O8-H14 2°; C6-B7-O9-H15 -19° | 15.9
4: C3-C4-O5-C6 0°; C4-O5-C6-B7 -180°; O5-C6-B7-O8 0°; C6-B7-O8-H14 180°; C6-B7-O9-H15 180° | 26.1
5: C3-C4-O5-C6 179°; C4-O5-C6-B7 72°; O5-C6-B7-O8 169°; C6-B7-O8-H14 178°; C6-B7-O9-H15 179° | 27.4

### N#C/C=C/OCBr

1: C3-C4-O5-C6 5°; C4-O5-C6-Br7 -77° | 0.0
2: C3-C4-O5-C6 -180°; C4-O5-C6-Br7 -72° | 2.6
3: C3-C4-O5-C6 0°; C4-O5-C6-Br7 -180° | 12.0
4: C3-C4-O5-C6 178°; C4-O5-C6-Br7 178° | 18.8

### N#C/C=C/OCC(F)(F)F

1: C3-C4-O5-C6 0°; C4-O5-C6-C7 180°; O5-C6-C7-F8 61° | 0.0
2: C3-C4-O5-C6 173°; C4-O5-C6-C7 -87°; O5-C6-C7-F8 -179° | 3.6
3: C3-C4-O5-C6 7°; C4-O5-C6-C7 -94°; O5-C6-C7-F8 -58° | 5.1
4: C3-C4-O5-C6 177°; C4-O5-C6-C7 -180°; O5-C6-C7-F8 179° | 7.5